# Computed conformers (isolated molecules, atoms numbered as in the SMILES, hydrogens last, from a machine-learned potential, ±0.1 kcal/mol)

## C#C[C@H](C)O[C@@H]1CN(C(F)F)C[C@]1(C#C)CS[C@@H]1C[C@H](F)C1

| conformer | shape | energy above the lowest (kcal/mol) |
| --- | --- | --- |
| 1 | C2-C3-O5-C6 -62°; C3-O5-C6-C7 -75°; C7-N8-C9-F10 -58°; C12-C13-C16-S17 -170°; C13-C16-S17-C18 -93° | 0.00 |
| 2 | C2-C3-O5-C6 -63°; C3-O5-C6-C7 -74°; C7-N8-C9-F10 -60°; C12-C13-C16-S17 57°; C13-C16-S17-C18 -98° | 2.78 |
| 3 | C2-C3-O5-C6 -101°; C3-O5-C6-C7 -162°; C7-N8-C9-F10 -174°; C12-C13-C16-S17 65°; C13-C16-S17-C18 175° | 3.04 |
| 4 | C2-C3-O5-C6 -150°; C3-O5-C6-C7 -165°; C7-N8-C9-F10 -173°; C12-C13-C16-S17 66°; C13-C16-S17-C18 -137° | 3.57 |
| 5 | C2-C3-O5-C6 49°; C3-O5-C6-C7 -105°; C7-N8-C9-F10 171°; C12-C13-C16-S17 63°; C13-C16-S17-C18 -170° | 4.10 |

## CCc1cccc(C(=O)CCO)c1

| conformer | shape | energy above the lowest (kcal/mol) |
| --- | --- | --- |
| 1 | C1-C2-C3-C4 -90°; C6-C7-C8-O9 -178°; C7-C8-C10-C11 177°; C8-C10-C11-O12 64°; C10-C11-O12-H26 -67°; hydrogen bond O12-H···O9 2.15 Å | 0.00 |
| 2 | C1-C2-C3-C4 -88°; C6-C7-C8-O9 -1°; C7-C8-C10-C11 -177°; C8-C10-C11-O12 -64°; C10-C11-O12-H26 66°; hydrogen bond O12-H···O9 2.14 Å | 0.14 |
| 3 | C1-C2-C3-C4 -95°; C6-C7-C8-O9 -3°; C7-C8-C10-C11 -177°; C8-C10-C11-O12 -64°; C10-C11-O12-H26 67°; hydrogen bond O12-H···O9 2.15 Å | 0.15 |

## C1CCN[C@H]2NCN[C@H]2CC1

| conformer | shape | energy above the lowest (kcal/mol) |
| --- | --- | --- |
| 1 | differs in other angles | 0.00 |
| 2 | differs in other angles | 0.97 |
| 3 | differs in other angles | 1.98 |
| 4 | differs in other angles | 3.03 |
| 5 | differs in other angles | 4.29 |

## C1CCN[C@H]2NCN[C@@H]2CC1

| conformer | shape | energy above the lowest (kcal/mol) |
| --- | --- | --- |
| 1 | differs in other angles | 0.00 |
| 2 | differs in other angles | 0.98 |
| 3 | differs in other angles | 2.54 |
| 4 | differs in other angles | 3.07 |
| 5 | differs in other angles | 6.50 |